**Conformers (calculated, isolated molecules, atoms numbered as in the SMILES, hydrogens last, from a machine-learned potential, ±0.004 eV)**

O[C@H]1COO1

conformer	shape	energy above the lowest (eV)
1	H6-O1-C2-C3 -49°	0.000
2	H6-O1-C2-C3 180°	0.056

FC(F)(F)OC1CCCCCCC1

conformer	shape	energy above the lowest (eV)
1	F1-C2-O5-C6 -65°; C2-O5-C6-C7 -98°	0.000
2	F1-C2-O5-C6 -60°; C2-O5-C6-C7 -113°	0.012
3	F1-C2-O5-C6 43°; C2-O5-C6-C7 -167°	0.054
4	F1-C2-O5-C6 -177°; C2-O5-C6-C7 -128°	0.077
5	F1-C2-O5-C6 -62°; C2-O5-C6-C7 -105°	0.094

N#CCCC(=O)SCC1CC1

conformer	shape	energy above the lowest (eV)
1	C2-C3-C4-C5 -180°; C3-C4-C5-O6 6°; C4-C5-S7-C8 -178°; C5-S7-C8-C9 78°; S7-C8-C9-C10 149°	0.000
2	C2-C3-C4-C5 -174°; C3-C4-C5-O6 29°; C4-C5-S7-C8 -175°; C5-S7-C8-C9 79°; S7-C8-C9-C10 80°	0.003
3	C2-C3-C4-C5 -68°; C3-C4-C5-O6 -28°; C4-C5-S7-C8 176°; C5-S7-C8-C9 -77°; S7-C8-C9-C10 -80°	0.018
4	C2-C3-C4-C5 -177°; C3-C4-C5-O6 12°; C4-C5-S7-C8 -177°; C5-S7-C8-C9 175°; S7-C8-C9-C10 151°	0.027
5	C2-C3-C4-C5 -69°; C3-C4-C5-O6 -36°; C4-C5-S7-C8 179°; C5-S7-C8-C9 167°; S7-C8-C9-C10 150°	0.045

C=C[C@H]1[C@H]2C[C@H](C(C)C)SCO[C@H]2CCC[C@H]1C(=O)OC

conformer	shape	energy above the lowest (eV)
1	C1-C2-C3-C4 121°; C5-C6-C7-C8 171°; C16-C17-C18-O19 11°; C17-C18-O20-C21 -179°	0.000
2	C1-C2-C3-C4 124°; C5-C6-C7-C8 -68°; C16-C17-C18-O19 14°; C17-C18-O20-C21 -178°	0.051
3	C1-C2-C3-C4 -5°; C5-C6-C7-C8 175°; C16-C17-C18-O19 25°; C17-C18-O20-C21 -178°	0.056
4	C1-C2-C3-C4 -5°; C5-C6-C7-C8 -53°; C16-C17-C18-O19 23°; C17-C18-O20-C21 -178°	0.057
5	C1-C2-C3-C4 -6°; C5-C6-C7-C8 175°; C16-C17-C18-O19 -167°; C17-C18-O20-C21 178°	0.089